**Calculated electron affinities of radicals (gas phase, 298.15 K, from a machine-learned potential, ±3 kJ/mol)**

| radical | anion | electron affinity (kJ/mol) |
| --- | --- | --- |
| [CH2]C(=O)OCCC(C)Cc1ccccc1 | [CH2-]C(=O)OCCC(C)Cc1ccccc1 | 180.3 |